**Calculated enthalpies of isomers (gas phase, 298.15 K, ±1.2 kJ/mol)**

**C6H9NO**

| isomer | relative enthalpy (kJ/mol) |
| --- | --- |
| C#CC[N@]1C[C@H]1OC | 331 |
| C=C(C)[C@](C)(O)C#N | 56 |
| CC(C)CC(=O)C#N | 26 |
| C=C/C=C(\C)C(N)=O | 9 |
| CC(C)c1ncco1 | 0 |

**C13H19N3O3S**

| isomer | relative enthalpy (kJ/mol) |
| --- | --- |
| O=C(Nc1ncoc1CO)[C@H]1CCC[C@@H]2CSCN[C@@H]21 | 26 |
| O=C(Nc1ncoc1CO)[C@H]1CCC[C@@H]2CSCN[C@H]21 | 21 |
| O=C(Nc1ncoc1CO)[C@H]1CCC[C@H]2CSCN[C@H]21 | 11 |
| O=C(Nc1ncoc1CO)[C@H]1CCC[C@H]2CSCN[C@@H]21 | 0 |

**C15H11NO**

| isomer | relative enthalpy (kJ/mol) |
| --- | --- |
| C=C(/C=C\c1ccc(C#N)cc1)c1ccco1 | 10 |
| C=C(/C=C/c1ccc(C#N)cc1)c1ccco1 | 0 |

**C13H11ClO**

| isomer | relative enthalpy (kJ/mol) |
| --- | --- |
| C#CCCC(=O)/C=C\c1ccc(Cl)cc1 | 19 |
| C#CCCC(=O)/C=C/c1ccc(Cl)cc1 | 0 |

**C4H4N2O2**

| isomer | relative enthalpy (kJ/mol) |
| --- | --- |
| CC(=O)c1cnno1 | 160 |
| CC(=O)c1nnco1 | 74 |
| Oc1ccc(O)nn1 | 34 |
| N#CC(=N)CC(=O)O | 0 |

**C19H31N**

| isomer | relative enthalpy (kJ/mol) |
| --- | --- |
| CN[C@H]1CCCC[C@@H]1[C@@H](C)c1cccc(C(C)(C)C)c1 | 7 |
| CN[C@H]1CCCC[C@H]1[C@@H](C)c1cccc(C(C)(C)C)c1 | 3 |
| CN[C@H]1CCCC[C@H]1[C@H](C)c1cccc(C(C)(C)C)c1 | 1 |
| CN[C@H]1CCCC[C@@H]1[C@H](C)c1cccc(C(C)(C)C)c1 | 0 |

**C10H17F3O**

| isomer | relative enthalpy (kJ/mol) |
| --- | --- |
| CC(C)(C)[C@H]1CC[C@H](OC(F)(F)F)C1 | 2 |
| CC(C)(C)[C@H]1CC[C@@H](OC(F)(F)F)C1 | 0 |

**C9H13N**

| isomer | relative enthalpy (kJ/mol) |
| --- | --- |
| C=C(C#CC)/C=C\N(C)C | 32 |
| C=C(C#CC)/C=C/N(C)C | 0 |